Vibrations (calculated, isolated molecules, harmonic)

**c1cc(C[C@@H]2CS[C@@H]3CCCC[C@H]3C2)c2nncnc2c1, C17H21N3S**

Frequencies (harmonic, cm-1): 18, 37, 48, 74, 102, 126, 162, 179, 180, 251, 276, 290, 298, 320, 332, 368, 379, 405, 426, 444, 456, 466, 470, 514, 530, 545, 574, 601, 644, 688, 719, 747, 757, 789, 813, 828, 841, 847, 865, 868, 882, 898, 928, 937, 940, 956, 968, 980, 991, 1006, 1017, 1045, 1050, 1068, 1074, 1084, 1093, 1116, 1124, 1145, 1150, 1159, 1179, 1195, 1200, 1220, 1244, 1251, 1275, 1280, 1293, 1297, 1303, 1311, 1316, 1327, 1334, 1368, 1371, 1377, 1380, 1387, 1390, 1394, 1402, 1412, 1445, 1466, 1473, 1483, 1484, 1491, 1492, 1495, 1507, 1517, 1552, 1621, 1652, 2993, 3004, 3006, 3018, 3020, 3022, 3026, 3033, 3044, 3056, 3060, 3067, 3077, 3078, 3083, 3100, 3113, 3179, 3196, 3204, 3214
Zero-point energy: 9.712 eV
Entropy at 298.15 K (vibrations below 60 cm^-1 counted as 60): 554.1 J/(mol K)
Rotational constants (GHz): 0.736, 0.143, 0.128

**c1cc(C[C@@H]2CS[C@H]3CCCC[C@@H]3C2)c2nncnc2c1, C17H21N3S**

Frequencies (harmonic, cm-1): 21, 28, 46, 77, 121, 127, 163, 178, 184, 200, 235, 288, 308, 320, 333, 362, 369, 395, 417, 437, 456, 466, 469, 503, 512, 545, 557, 596, 620, 694, 735, 756, 766, 787, 822, 834, 838, 853, 861, 877, 883, 890, 928, 934, 936, 968, 976, 984, 1003, 1011, 1018, 1049, 1062, 1070, 1078, 1088, 1104, 1119, 1128, 1140, 1150, 1156, 1169, 1191, 1197, 1226, 1239, 1262, 1277, 1278, 1290, 1291, 1300, 1303, 1315, 1323, 1335, 1364, 1370, 1377, 1380, 1387, 1392, 1397, 1400, 1412, 1447, 1467, 1472, 1478, 1485, 1491, 1493, 1496, 1507, 1517, 1552, 1622, 1653, 2988, 2992, 3002, 3013, 3014, 3019, 3023, 3026, 3033, 3048, 3058, 3065, 3076, 3078, 3083, 3093, 3097, 3178, 3196, 3205, 3215
Zero-point energy: 9.701 eV
Entropy at 298.15 K (vibrations below 60 cm^-1 counted as 60): 556.5 J/(mol K)
Rotational constants (GHz): 0.641, 0.138, 0.128